# Calculated bonds broken and formed (isolated molecules, 298.15 K, bond dissociation enthalpies in kcal/mol, from a machine-learned potential, ±0.6 kcal/mol)

Sc1cccc2cc(-c3ccccc3)[nH]c12 + N (ammonia) -> NS + c1ccc(-c2cc3ccccc3[nH]2)cc1: ΔH 17.5 kcal/mol
  broken: S-C in Sc1cccc2cc(-c3ccccc3)[nH]c12 90.4, N-H in N (ammonia) 107.2
  formed: S-N in NS 66.6, C-H in c1ccc(-c2cc3ccccc3[nH]2)cc1 113.5